Bond dissociation enthalpy by substituent, calculated (gas phase, 298.15 K, ±2 kJ/mol)

substituent,molecule,product,bond dissociation enthalpy (kJ/mol)
dimethylamino,COC(CN)CN(C)C,CO[CH]CN(C)C + [CH2]N,328
4-aminophenyl,COC(CN)Cc1ccc(N)cc1,CO[CH]Cc1ccc(N)cc1 + [CH2]N,334
isopropenyl,C=C(C)CC(CN)OC,C=C(C)C[CH]OC + [CH2]N,329
vinyl,C=CCC(CN)OC,C=CC[CH]OC + [CH2]N,331
H,COC(C)CN,C[CH]OC + [CH2]N,331

substituent,molecule,product,bond dissociation enthalpy (kJ/mol)
trifluoromethyl,O=C(O)C(Cc1cccs1)C(F)(F)F,O=C(O)[CH]C(F)(F)F + [CH2]c1cccs1,312
mercapto,O=C(O)C(S)Cc1cccs1,O=C(O)[CH]S + [CH2]c1cccs1,249
H,O=C(O)CCc1cccs1,[CH2]C(=O)O + [CH2]c1cccs1,300
chloromethyl,O=C(O)C(CCl)Cc1cccs1,O=C(O)[CH]CCl + [CH2]c1cccs1,294
phenoxy,O=C(O)C(Cc1cccs1)Oc1ccccc1,O=C(O)[CH]Oc1ccccc1 + [CH2]c1cccs1,273